Computed electron affinities of radicals (isolated molecules, 298.15 K, ±2 kJ/mol)

radical	anion	electron affinity (kJ/mol)
CS(=O)[C]1CC=CC(=O)C1	CS(=O)[C-]1CC=CC(=O)C1	174
[CH2]S(=O)C1CC=CC(=O)C1	[CH2-]S(=O)C1CC=CC(=O)C1	203
CS(=O)C1[CH]C(=O)C=CC1	CS(=O)C1[CH-]C(=O)C=CC1	237